Calculated conformers (gas phase, atoms numbered as in the SMILES, hydrogens last, ±0.1 kcal/mol)

**C[C@H](c1ccsn1)[C@H]1C[C@H](Cl)[C@H]2CCC[C@H]2CCS1**

{"conformer": "1", "shape": "C1-C2-C3-C4 -59°; C1-C2-C8-C9 172°", "relative_energy_kcal_per_mol": 0.00}
{"conformer": "2", "shape": "C1-C2-C3-C4 147°; C1-C2-C8-C9 61°", "relative_energy_kcal_per_mol": 0.08}
{"conformer": "3", "shape": "C1-C2-C3-C4 175°; C1-C2-C8-C9 -70°", "relative_energy_kcal_per_mol": 0.78}
{"conformer": "4", "shape": "C1-C2-C3-C4 115°; C1-C2-C8-C9 173°", "relative_energy_kcal_per_mol": 2.26}
{"conformer": "5", "shape": "C1-C2-C3-C4 132°; C1-C2-C8-C9 61°", "relative_energy_kcal_per_mol": 2.82}

**CP(C)C/C(O)=N/O**

{"conformer": "1", "shape": "C1-P2-C4-C5 49°; P2-C4-C5-O6 -84°; C4-C5-O6-H17 179°; C5-N7-O8-H18 -177°; hydrogen bond O6-H···O8 1.93 Å", "relative_energy_kcal_per_mol": 0.00}
{"conformer": "2", "shape": "C1-P2-C4-C5 -75°; P2-C4-C5-O6 -75°; C4-C5-O6-H17 178°; C5-N7-O8-H18 -178°; hydrogen bond O6-H···O8 1.95 Å", "relative_energy_kcal_per_mol": 0.49}
{"conformer": "3", "shape": "C1-P2-C4-C5 84°; P2-C4-C5-O6 -65°; C4-C5-O6-H17 179°; C5-N7-O8-H18 179°; hydrogen bond O6-H···O8 1.94 Å", "relative_energy_kcal_per_mol": 0.54}
{"conformer": "4", "shape": "C1-P2-C4-C5 176°; P2-C4-C5-O6 54°; C4-C5-O6-H17 -12°; C5-N7-O8-H18 180°", "relative_energy_kcal_per_mol": 5.35}
{"conformer": "5", "shape": "C1-P2-C4-C5 45°; P2-C4-C5-O6 -83°; C4-C5-O6-H17 -2°; C5-N7-O8-H18 -178°", "relative_energy_kcal_per_mol": 6.94}

18
CP(C)C/C(O)=N/O conformer 1, 0.00 kcal/mol
C 1.162 0.568 -1.704
P 0.635 -1.122 -1.223
C -1.182 -0.930 -1.370
C 0.814 -1.061 0.630
C 0.208 0.101 1.323
O 0.957 1.217 1.355
N -0.968 0.015 1.826
O -1.312 1.282 2.382
H 1.027 0.672 -2.780
H 0.599 1.348 -1.194
H 2.221 0.699 -1.483
H -1.441 -0.874 -2.427
H -1.678 -1.802 -0.945
H -1.549 -0.039 -0.861
H 1.880 -1.095 0.859
H 0.357 -1.973 1.009
H 0.437 1.884 1.824
H -2.166 1.107 2.778

18
CP(C)C/C(O)=N/O conformer 2, 0.49 kcal/mol
C 1.320 1.340 0.151
P -0.513 1.268 0.120
C -0.856 1.725 1.866
C -0.718 -0.570 0.316
C -0.409 -1.303 -0.936
O -1.341 -1.229 -1.896
N 0.703 -1.928 -1.056
O 0.756 -2.502 -2.359
H 1.733 0.821 1.018
H 1.718 0.881 -0.753
H 1.636 2.382 0.172
H -0.271 1.127 2.567
H -0.614 2.777 2.012
H -1.915 1.592 2.080
H -1.757 -0.761 0.587
H -0.065 -0.934 1.110
H -1.001 -1.720 -2.656
H 1.594 -2.967 -2.344

18
CP(C)C/C(O)=N/O conformer 3, 0.54 kcal/mol
C 0.392 0.278 -2.047
P -0.332 1.110 -0.581
C -2.090 1.141 -1.114
C -0.475 -0.340 0.574
C 0.781 -0.624 1.308
O 1.818 -1.025 0.553
N 0.835 -0.471 2.577
O 2.151 -0.792 3.013
H 0.376 0.969 -2.890
H 1.425 0.009 -1.841
H -0.163 -0.623 -2.316
H -2.203 1.853 -1.931
H -2.431 0.161 -1.451
H -2.719 1.474 -0.289
H -0.783 -1.227 0.014
H -1.243 -0.104 1.309
H 2.565 -1.153 1.154
H 2.097 -0.638 3.957

18
CP(C)C/C(O)=N/O conformer 4, 5.35 kcal/mol
C -0.442 2.037 1.568
P -0.875 0.406 0.857
C 0.331 -0.671 1.716
C -0.005 0.575 -0.772
C -0.102 -0.685 -1.564
O -1.324 -1.204 -1.802
N 0.969 -1.232 -1.988
O 0.685 -2.413 -2.698
H -0.761 2.072 2.609
H 0.632 2.225 1.520
H -0.967 2.824 1.029
H 0.025 -0.807 2.753
H 0.346 -1.648 1.235
H 1.337 -0.249 1.689
H 1.046 0.830 -0.642
H -0.497 1.385 -1.318
H -1.962 -0.745 -1.243
H 1.565 -2.701 -2.949

**NC(=O)c1cccc(/C=C/CBr)c1**

{"conformer": "1", "shape": "H14-N1-C2-O3 9°; N1-C2-C4-C5 -18°; C7-C8-C9-C10 -2°; C9-C10-C11-Br12 -114°", "relative_energy_kcal_per_mol": 0.00}
{"conformer": "2", "shape": "H14-N1-C2-O3 -160°; N1-C2-C4-C5 19°; C7-C8-C9-C10 176°; C9-C10-C11-Br12 -112°", "relative_energy_kcal_per_mol": 0.03}
{"conformer": "3", "shape": "H14-N1-C2-O3 10°; N1-C2-C4-C5 -20°; C7-C8-C9-C10 15°; C9-C10-C11-Br12 114°", "relative_energy_kcal_per_mol": 0.03}
{"conformer": "4", "shape": "H14-N1-C2-O3 -9°; N1-C2-C4-C5 -158°; C7-C8-C9-C10 -160°; C9-C10-C11-Br12 115°", "relative_energy_kcal_per_mol": 0.06}
{"conformer": "5", "shape": "H14-N1-C2-O3 9°; N1-C2-C4-C5 -17°; C7-C8-C9-C10 -169°; C9-C10-C11-Br12 -113°", "relative_energy_kcal_per_mol": 0.14}

**NC(=O)c1cccc(/C=C\CBr)c1**

{"conformer": "1", "shape": "H14-N1-C2-O3 6°; N1-C2-C4-C5 169°; C7-C8-C9-C10 -138°; C9-C10-C11-Br12 -103°", "relative_energy_kcal_per_mol": 0.00}
{"conformer": "2", "shape": "H14-N1-C2-O3 -160°; N1-C2-C4-C5 19°; C7-C8-C9-C10 -40°; C9-C10-C11-Br12 105°", "relative_energy_kcal_per_mol": 1.24}
{"conformer": "3", "shape": "H14-N1-C2-O3 -9°; N1-C2-C4-C5 18°; C7-C8-C9-C10 41°; C9-C10-C11-Br12 -105°", "relative_energy_kcal_per_mol": 1.26}
{"conformer": "4", "shape": "H14-N1-C2-O3 -9°; N1-C2-C4-C5 -161°; C7-C8-C9-C10 40°; C9-C10-C11-Br12 -105°", "relative_energy_kcal_per_mol": 1.45}
{"conformer": "5", "shape": "H14-N1-C2-O3 159°; N1-C2-C4-C5 -22°; C7-C8-C9-C10 -145°; C9-C10-C11-Br12 -105°", "relative_energy_kcal_per_mol": 1.79}

**O=C(C1CCC1)C1CC1**

{"conformer": "1", "shape": "O1-C2-C3-C4 -107°; O1-C2-C7-C8 35°", "relative_energy_kcal_per_mol": 0.00}
{"conformer": "2", "shape": "O1-C2-C3-C4 100°; O1-C2-C7-C8 34°", "relative_energy_kcal_per_mol": 0.19}

**N/C(=C\c1cccs1)C1CC1**

{"conformer": "1", "shape": "H12-N1-C2-C3 -21°; C2-C3-C4-C5 -31°; N1-C2-C9-C10 -81°", "relative_energy_kcal_per_mol": 0.00}
{"conformer": "2", "shape": "H12-N1-C2-C3 -156°; C2-C3-C4-C5 167°; N1-C2-C9-C10 -80°", "relative_energy_kcal_per_mol": 0.22}
{"conformer": "3", "shape": "H12-N1-C2-C3 -159°; C2-C3-C4-C5 -27°; N1-C2-C9-C10 148°", "relative_energy_kcal_per_mol": 0.39}
{"conformer": "4", "shape": "H12-N1-C2-C3 150°; C2-C3-C4-C5 -42°; N1-C2-C9-C10 156°", "relative_energy_kcal_per_mol": 1.42}